Calculated electron affinities of radicals (isolated molecules, 298.15 K, ±0.02 eV)

radical	anion	electron affinity (eV)
C=CC=CC(=O)[CH]CO	C=CC=CC(=O)[CH-]CO	2.429
C=CC=CC(=O)CC[O]	C=CC=CC(=O)CC[O-]	2.419
CC([NH])CCCl	CC([NH-])CCCl	1.216
[O]c1ccc(S)cn1	[O-]c1ccc(S)cn1	2.825
Oc1ccc([S])cn1	Oc1ccc([S-])cn1	2.439
[CH2]S(=O)(=O)CC1CO1	[CH2-]S(=O)(=O)CC1CO1	2.390
C[C](CF)C(=O)O	C[C-](CF)C(=O)O	2.021
CC(CF)C([O])=O	CC(CF)C(=O)[O-]	3.688